**Calculated binding of pairs of molecules (isolated molecules, best geometry found, against the relaxed molecules far apart, machine-learned potential, ±0.4 kJ/mol)**

pair	interaction energy (kJ/mol)	closest contact
CCCCC#N with Oc1ccccc1	-36	N···H 2.16 Å
CC#C[C@@H](C)O with CCl	-19	H···Cl 2.44 Å
C[S@@](=O)/C=C/P with CN	-24	O···H 2.10 Å
CC=C=COC with CCl	-15	O···H 2.60 Å
CC(=O)CC=N with O=c1cccc[nH]1	-56	N···H 1.95 Å
COCCO[SiH3] with N	-7	O···H 2.17 Å